Computed conformers (gas phase, atoms numbered as in the SMILES, hydrogens last, ±0.1 kcal/mol)

CO[C@@]1(S(C)(=O)=O)CS1:

conformer  shape                               energy above the lowest (kcal/mol)
1          C1-O2-C3-S4 82°; O2-C3-S4-C5 51°    0.00
2          C1-O2-C3-S4 69°; O2-C3-S4-C5 -97°   1.69
3          C1-O2-C3-S4 -86°; O2-C3-S4-C5 -69°  2.11
4          C1-O2-C3-S4 82°; O2-C3-S4-C5 -171°  3.07

O=C(O)C[C@@H]1C=C1F:

conformer  shape                                                energy above the lowest (kcal/mol)
1          O1-C2-O3-H9 0°; O1-C2-C4-C5 2°; C2-C4-C5-C6 154°     0.00
2          O1-C2-O3-H9 -1°; O1-C2-C4-C5 104°; C2-C4-C5-C6 -79°  0.05
3          O1-C2-O3-H9 -1°; O1-C2-C4-C5 87°; C2-C4-C5-C6 30°    0.49
4          O1-C2-O3-H9 1°; O1-C2-C4-C5 -117°; C2-C4-C5-C6 150°  0.51

CO[C@@H]1C[C@@H](C[C@@H](CCO)C(C)(C)c2nn[nH]n2)C[C@@H]1S(C)(=O)=O:

conformer  shape                                                                                                                         energy above the lowest (kcal/mol)
1          C1-O2-C3-C4 -86°; C4-C5-C6-C7 -168°; C5-C6-C7-C8 102°; C6-C7-C8-C9 -60°; C7-C8-C9-O10 -67°; hydrogen bond N17-H···O23 1.96 Å  0.00
2          C1-O2-C3-C4 -85°; C4-C5-C6-C7 -174°; C5-C6-C7-C8 64°; C6-C7-C8-C9 -102°; C7-C8-C9-O10 -76°; hydrogen bond O10-H···N15 2.14 Å  4.02
3          C1-O2-C3-C4 -64°; C4-C5-C6-C7 -64°; C5-C6-C7-C8 173°; C6-C7-C8-C9 -55°; C7-C8-C9-O10 -58°                                     4.25
4          C1-O2-C3-C4 -65°; C4-C5-C6-C7 -180°; C5-C6-C7-C8 72°; C6-C7-C8-C9 -125°; C7-C8-C9-O10 64°                                     4.78
5          C1-O2-C3-C4 -83°; C4-C5-C6-C7 179°; C5-C6-C7-C8 59°; C6-C7-C8-C9 64°; C7-C8-C9-O10 -167°                                      7.18

CO[C@@H]1C[C@@H](C[C@H](CCO)C(C)(C)c2nn[nH]n2)C[C@H]1S(C)(=O)=O:

conformer  shape                                                                                        energy above the lowest (kcal/mol)
1          C1-O2-C3-C4 -168°; C4-C5-C6-C7 -170°; C5-C6-C7-C8 -81°; C6-C7-C8-C9 134°; C7-C8-C9-O10 -64°  0.00
2          C1-O2-C3-C4 -70°; C4-C5-C6-C7 -69°; C5-C6-C7-C8 -95°; C6-C7-C8-C9 55°; C7-C8-C9-O10 60°      0.10
3          C1-O2-C3-C4 -167°; C4-C5-C6-C7 -73°; C5-C6-C7-C8 -76°; C6-C7-C8-C9 128°; C7-C8-C9-O10 -74°   0.36
4          C1-O2-C3-C4 -78°; C4-C5-C6-C7 -66°; C5-C6-C7-C8 -70°; C6-C7-C8-C9 119°; C7-C8-C9-O10 -176°   0.60
5          C1-O2-C3-C4 -84°; C4-C5-C6-C7 -179°; C5-C6-C7-C8 -162°; C6-C7-C8-C9 -63°; C7-C8-C9-O10 174°  1.50

CO[C@@H]1C[C@H](C[C@@H](CCO)C(C)(C)c2nn[nH]n2)C[C@@H]1S(C)(=O)=O:

conformer  shape                                                                                       energy above the lowest (kcal/mol)
1          C1-O2-C3-C4 -87°; C4-C5-C6-C7 -173°; C5-C6-C7-C8 145°; C6-C7-C8-C9 -94°; C7-C8-C9-O10 53°   0.00
2          C1-O2-C3-C4 -85°; C4-C5-C6-C7 69°; C5-C6-C7-C8 62°; C6-C7-C8-C9 -111°; C7-C8-C9-O10 177°    1.23
3          C1-O2-C3-C4 -84°; C4-C5-C6-C7 70°; C5-C6-C7-C8 66°; C6-C7-C8-C9 -118°; C7-C8-C9-O10 -179°   1.24
4          C1-O2-C3-C4 -153°; C4-C5-C6-C7 58°; C5-C6-C7-C8 56°; C6-C7-C8-C9 68°; C7-C8-C9-O10 -63°     2.58
5          C1-O2-C3-C4 -154°; C4-C5-C6-C7 -178°; C5-C6-C7-C8 162°; C6-C7-C8-C9 -62°; C7-C8-C9-O10 88°  2.92